**Electron affinities of radicals, calculated (isolated molecules, 298.15 K, machine-learned potential, ±0.6 kcal/mol)**

radical	anion	electron affinity (kcal/mol)
CC#CC1=CC(c2ccc(F)cc2)=N[N]1	CC#Cc1cc(-c2ccc(F)cc2)n[n-]1	70.9